Calculated acidities (isolated molecules, 298.15 K, from a machine-learned potential, ±0.5 kcal/mol)

OB(O)Cc1cccc(Oc2ccccc2)c1

ion formed,atom,deprotonation enthalpy (kcal/mol)
[O-]B(O)Cc1cccc(Oc2ccccc2)c1,O,348.0

ON=CC1CCC(O)(O)N1

ion formed,atom,deprotonation enthalpy (kcal/mol)
[O-]C1(O)CCC(C=NO)N1,O,356.0
[O-]N=CC1CCC(O)(O)N1,O,358.4
ON=CC1CCC(O)(O)[N-]1,N,367.3

C=CC1C(F)N1C=NO

ion formed,atom,deprotonation enthalpy (kcal/mol)
C=CC1C(F)N1C=N[O-],O,353.0